Computed positions (nm) and forces (kJ/mol/nm, ±9), one bond to hydrogen stretched or pressed. Atoms in the order of the SMILES, hydrogens last

molecule	bond	relaxed length (nm)	length (nm)	force on H, away from its neighbour (kJ/mol/nm)	energy above the relaxed shape (kJ/mol)
CC[C@@H]1NC(=O)[C@H]1c1ccc(Cl)cc1	C14–H26	0.1082	0.1190	-2707	16.2
O=C(O)CCSSCc1ccc(Cl)cc1	C11–H24	0.1080	0.1297	-4088	54.1
Cc1ccc(CC(=O)/C=C(\O)N(C)C)cc1	C3–H20	0.1083	0.0996	3748	15.0

CC[C@@H]1NC(=O)[C@H]1c1ccc(Cl)cc1

26
positions, forces
C 0.2090 -0.0225 -0.2217 -14 7 -9
C 0.2500 -0.0847 -0.0890 21 5 -4
C 0.1632 -0.0364 0.0251 -2 15 4
N 0.1874 -0.1024 0.1538 6 -13 26
C 0.0610 -0.1515 0.1686 -20 -16 11
O 0.0068 -0.2144 0.2558 38 12 -21
C 0.0185 -0.0931 0.0321 5 10 28
C -0.0975 0.0022 0.0343 -3 -79 64
C -0.0989 0.1159 -0.0465 -12 -8 8
C -0.2073 0.2029 -0.0457 24 16 -23
C -0.3153 0.1754 0.0369 7 4 1
Cl -0.4504 0.2836 0.0392 -9 0 -1
C -0.3163 0.0628 0.1181 -38 -67 66
C -0.2075 -0.0234 0.1163 29 -2031 1477
H 0.2192 0.0861 -0.2189 -4 -4 5
H 0.2708 -0.0595 -0.3032 6 1 -1
H 0.1051 -0.0458 -0.2454 2 -2 0
H 0.2432 -0.1936 -0.0939 -4 -6 -3
H 0.3543 -0.0604 -0.0673 2 -3 3
H 0.1658 0.0725 0.0332 -1 -1 -3
H 0.2663 -0.1030 0.2164 -18 -1 -16
H 0.0030 -0.1726 -0.0411 -6 -12 -13
H -0.0148 0.1375 -0.1110 -3 -2 2
H -0.2081 0.2911 -0.1081 -5 -9 7
H -0.4011 0.0435 0.1821 1 7 -5
H -0.2066 -0.1193 0.1867 -1 2181 -1603

O=C(O)CCSSCc1ccc(Cl)cc1

26
positions, forces
O -0.1327 -0.1110 0.3957 -6 -5 6
C -0.0619 -0.0172 0.3699 4 -4 -21
O 0.0062 0.0508 0.4641 -4 -6 30
C -0.0409 0.0413 0.2329 -5 -29 -9
C -0.0734 -0.0577 0.1230 -2 10 29
S 0.0467 -0.1941 0.1124 -3 -10 -1
S 0.2204 -0.1013 0.0632 2 11 2
C 0.2171 -0.0993 -0.1197 23 1 5
C 0.0999 -0.0250 -0.1749 -49 9 -16
C 0.0952 0.1145 -0.1697 23 208 12
C -0.0168 0.1838 -0.2134 -51 3660 165
C -0.1257 0.1124 -0.2624 -97 276 -28
Cl -0.2662 0.1980 -0.3160 7 -28 1
C -0.1231 -0.0261 -0.2693 39 -26 9
C -0.0099 -0.0940 -0.2256 -3 -35 0
H -0.0154 0.0091 0.5485 6 10 -15
H -0.1062 0.1285 0.2254 -13 16 -4
H 0.0613 0.0778 0.2242 19 8 -1
H -0.1678 -0.1081 0.1440 -4 0 -5
H -0.0803 -0.0084 0.0264 4 6 -2
H 0.2191 -0.2022 -0.1549 -5 3 -2
H 0.3115 -0.0514 -0.1465 -1 -1 -3
H 0.1795 0.1693 -0.1297 -2 -8 0
H -0.0213 0.3133 -0.2088 116 -4084 -154
H -0.2085 -0.0796 -0.3082 4 15 4
H -0.0077 -0.2021 -0.2295 1 3 -2

Cc1ccc(CC(=O)/C=C(\O)N(C)C)cc1

33
positions, forces
C -0.2757 -0.3786 0.0709 -2 20 -27
C -0.1675 -0.2996 0.0026 110 6 10
C -0.1956 -0.2194 -0.1077 3364 -251 1168
C -0.0947 -0.1495 -0.1731 61 -38 53
C 0.0375 -0.1577 -0.1301 3 21 -32
C 0.1460 -0.0794 -0.1979 18 -3 4
C 0.1740 0.0588 -0.1416 -9 0 -3
O 0.2683 0.1231 -0.1956 -13 5 21
C 0.0972 0.1101 -0.0355 32 3 -25
C 0.1278 0.2384 0.0120 -26 18 17
O 0.2246 0.3076 -0.0428 1 -6 -4
N 0.0626 0.2968 0.1137 35 -16 -22
C -0.0491 0.2294 0.1764 -33 -8 -1
C 0.0889 0.4341 0.1521 31 12 -10
C 0.0657 -0.2376 -0.0194 28 -10 21
C -0.0351 -0.3073 0.0460 -34 -30 24
H -0.2759 -0.4820 0.0362 2 -11 -2
H -0.3740 -0.3367 0.0501 -7 3 5
H -0.2612 -0.3802 0.1787 3 4 15
H -0.2894 -0.2123 -0.1404 -3530 269 -1231
H -0.1189 -0.0877 -0.2587 -8 6 -5
H 0.1232 -0.0652 -0.3037 -3 2 5
H 0.2408 -0.1334 -0.1940 -2 6 -3
H 0.0171 0.0523 0.0065 -6 -4 6
H 0.2616 0.2445 -0.1170 4 -7 -2
H -0.1347 0.2219 0.1089 17 -3 18
H -0.0785 0.2868 0.2639 0 -11 -8
H -0.0210 0.1292 0.2085 0 10 -1
H 0.0041 0.4978 0.1267 -9 7 2
H 0.1769 0.4698 0.1001 -16 -5 12
H 0.1060 0.4395 0.2596 -8 0 -2
H 0.1677 -0.2452 0.0161 -13 6 -9
H -0.0108 -0.3690 0.1315 10 2 3